# Reaction enthalpies from bond strengths, calculated (isolated molecules, 298.15 K, bond dissociation enthalpies in kJ/mol, ±2 kJ/mol)

CSCCN + chloromethane, CCl → ethylamine, CCN + CSCCl: ΔH 1.9 kJ/mol
  broken: C-C in CSCCN 315.3, C-Cl in chloromethane, CCl 349.7
  formed: C-C in ethylamine, CCN 345.1, C-Cl in CSCCl 318.0

NCC(Cl)CC1CCC1 + methane, C → CC(CN)CC1CCC1 + hydrogen chloride, Cl: ΔH 0.1 kJ/mol
  broken: C-Cl in NCC(Cl)CC1CCC1 363.6, C-H in methane, C 438.0
  formed: C-C in CC(CN)CC1CCC1 370.4, Cl-H in hydrogen chloride, Cl 431.1

CSc1cnc(Cc2ccccc2)cn1 + ammonia, N → aminomethylbenzene, NCc1ccccc1 + CSc1cnccn1: ΔH 58.7 kJ/mol
  broken: C-C in CSc1cnc(Cc2ccccc2)cn1 371.4, N-H in ammonia, N 448.6
  formed: C-N in aminomethylbenzene, NCc1ccccc1 305.6, C-H in CSc1cnccn1 455.7